Calculated tautomers (isolated molecules, 298.15 K, ±1.5 to 4 kJ/mol)

| tautomer A | tautomer B | ΔH (A to B) (kJ/mol) | ΔG (A to B) (kJ/mol) |
| --- | --- | --- | --- |
| O=CC1C(=O)N=C(O)C1C1CC1 | O=CC1C(=O)NC(=O)C1C1CC1 | -63 | -63 |
| O=Cc1c(O)[nH]c(O)c1C1CC1 | O=CC1C(=O)NC(=O)C1C1CC1 | -82 | -84 |
| O=CC1=C(O)NC(=O)C1C1CC1 | O=CC1C(=O)NC(=O)C1C1CC1 | -29 | -34 |
| O=CC1C(O)=NC(O)=C1C1CC1 | O=CC1C(=O)NC(=O)C1C1CC1 | -136 | -134 |
| CCOC(=CC12CCCCC1CCO2)c1cc(C(=N)O)ccn1 | CCOC(=CC12CCCCC1CCO2)c1cc(C(N)=O)ccn1 | -57 | -58 |
| O=C1C=CC=C(S(=O)(=O)NCC(F)(F)F)C1 | O=S(=O)(NCC(F)(F)F)c1cccc(O)c1 | -71 | -66 |
| CC1CCC(O)=C(CN)C1 | CC1CCC(=O)C(CN)C1 | -27 | -28 |
| CC1CC=C(O)C(CN)C1 | CC1CCC(=O)C(CN)C1 | -34 | -35 |
| CC(O)=NCC(CN)c1ccc(F)cc1 | CC(=O)NCC(CN)c1ccc(F)cc1 | -59 | -63 |
| C=C(O)NCC(CN)c1ccc(F)cc1 | CC(=O)NCC(CN)c1ccc(F)cc1 | -114 | -116 |
| CC(C)(C)c1cc([N+](=O)[O-])[nH]n1 | CC(C)(C)c1cc([N+](=O)[O-])n[nH]1 | 0 | -1 |
| CC(C)(C)C1=CC([N+](=O)[O-])N=N1 | CC(C)(C)c1cc([N+](=O)[O-])n[nH]1 | -118 | -116 |
| CC(C)(C)C1=CC(=[N+]([O-])O)N=N1 | CC(C)(C)c1cc([N+](=O)[O-])n[nH]1 | -100 | -101 |
| CC(C)C=C(O)CC#N | CC(C)CC(=O)CC#N | -40 | -41 |
| CC(C)CC(O)=CC#N | CC(C)CC(=O)CC#N | -12 | -14 |
| CC(=O)N=C1SC=CC1C=NO | CC(=O)Nc1sccc1C=NO | -97 | -97 |
| CC(=O)N=C1SC=CC1=CNO | CC(=O)Nc1sccc1C=NO | -76 | -77 |
| C=C(O)Nc1sccc1CN=O | CC(=O)Nc1sccc1C=NO | -195 | -194 |
| C=C(O)Nc1sccc1C=NO | CC(=O)Nc1sccc1C=NO | -109 | -110 |
| CSCOC(O)=NCBr | CSCOC(=O)NCBr | -80 | -81 |
| C=C(O)C=CCCCl | CC(=O)CC=CCCl | -34 | -37 |
| CC(=O)C=CCCCl | CC(=O)CC=CCCl | 9 | 6 |
| CC(O)=CC=CCCl | CC(=O)CC=CCCl | -24 | -26 |
| C=C(O)CC=CCCl | CC(=O)CC=CCCl | -48 | -52 |
| CC(C)(C=CO)c1ccccc1 | CC(C)(CC=O)c1ccccc1 | -30 | -32 |
| O=CC1N=CC(=S)C=N1 | O=Cc1ncc(S)cn1 | -116 | -117 |
| O=CC1=NCC(=S)C=N1 | O=Cc1ncc(S)cn1 | -112 | -113 |
| OC=C1N=CC(=S)C=N1 | O=Cc1ncc(S)cn1 | -49 | -54 |